Conformers, computed (gas phase, atoms numbered as in the SMILES, hydrogens last, ±0.4 kJ/mol):

COC(=O)[C@H](F)Cc1ccco1

| conformer | shape | ΔE (kJ/mol) |
| --- | --- | --- |
| 1 | C1-O2-C3-O4 4°; O2-C3-C5-F6 -138°; C3-C5-C7-C8 -58°; C5-C7-C8-C9 106° | 0.0 |
| 2 | C1-O2-C3-O4 -3°; O2-C3-C5-F6 19°; C3-C5-C7-C8 58°; C5-C7-C8-C9 95° | 1.4 |
| 3 | C1-O2-C3-O4 -2°; O2-C3-C5-F6 1°; C3-C5-C7-C8 58°; C5-C7-C8-C9 -88° | 1.5 |
| 4 | C1-O2-C3-O4 1°; O2-C3-C5-F6 14°; C3-C5-C7-C8 -174°; C5-C7-C8-C9 -111° | 2.0 |

CC(=O)C[C@H]1O[C@H]1c1ccc(F)cc1

| conformer | shape | ΔE (kJ/mol) |
| --- | --- | --- |
| 1 | C1-C2-C4-C5 167°; C2-C4-C5-O6 -149°; O6-C7-C8-C9 166° | 0.0 |
| 2 | C1-C2-C4-C5 177°; C2-C4-C5-O6 -155°; O6-C7-C8-C9 -16° | 0.1 |
| 3 | C1-C2-C4-C5 -87°; C2-C4-C5-O6 74°; O6-C7-C8-C9 -2° | 3.6 |

CC(=O)C[C@H]1O[C@@H]1c1ccc(F)cc1

| conformer | shape | ΔE (kJ/mol) |
| --- | --- | --- |
| 1 | C1-C2-C4-C5 97°; C2-C4-C5-O6 -35°; O6-C7-C8-C9 162° | 0.0 |
| 2 | C1-C2-C4-C5 -84°; C2-C4-C5-O6 76°; O6-C7-C8-C9 -21° | 0.4 |
| 3 | C1-C2-C4-C5 -176°; C2-C4-C5-O6 -160°; O6-C7-C8-C9 167° | 1.3 |

CC(C)(C)[C@H]1[C@H](S)Cc2oncc2[C@]1(O)C#N

| conformer | shape | ΔE (kJ/mol) |
| --- | --- | --- |
| 1 | C1-C2-C5-C6 -55°; C5-C6-S7-H29 -65°; C13-C14-O15-H33 -46° | 0.0 |
| 2 | C1-C2-C5-C6 -55°; C5-C6-S7-H29 175°; C13-C14-O15-H33 -45° | 0.7 |
| 3 | C1-C2-C5-C6 84°; C5-C6-S7-H29 -172°; C13-C14-O15-H33 -39° | 2.2 |
| 4 | C1-C2-C5-C6 -159°; C5-C6-S7-H29 -73°; C13-C14-O15-H33 -39° | 2.9 |
| 5 | C1-C2-C5-C6 -159°; C5-C6-S7-H29 73°; C13-C14-O15-H33 -39° | 6.4 |

CC(C)(C)[C@H]1[C@H](S)Cc2oncc2[C@@]1(O)C#N

| conformer | shape | ΔE (kJ/mol) |
| --- | --- | --- |
| 1 | C1-C2-C5-C6 35°; C5-C6-S7-H29 57°; C13-C14-O15-H33 -60° | 0.0 |
| 2 | C1-C2-C5-C6 150°; C5-C6-S7-H29 -64°; C13-C14-O15-H33 -174° | 6.2 |
| 3 | C1-C2-C5-C6 83°; C5-C6-S7-H29 -172°; C13-C14-O15-H33 -43° | 18.4 |

CC(C)(C)[C@H]1[C@@H](S)Cc2oncc2[C@]1(O)C#N

| conformer | shape | ΔE (kJ/mol) |
| --- | --- | --- |
| 1 | C1-C2-C5-C6 71°; C5-C6-S7-H29 110°; C13-C14-O15-H33 65° | 0.0 |
| 2 | C1-C2-C5-C6 39°; C5-C6-S7-H29 -77°; C13-C14-O15-H33 66° | 9.1 |
| 3 | C1-C2-C5-C6 -173°; C5-C6-S7-H29 -173°; C13-C14-O15-H33 -21° | 12.9 |
| 4 | C1-C2-C5-C6 62°; C5-C6-S7-H29 27°; C13-C14-O15-H33 -52° | 14.2 |
| 5 | C1-C2-C5-C6 155°; C5-C6-S7-H29 83°; C13-C14-O15-H33 -167° | 23.3 |